Geometry, computed (gas phase, Å, at the energy minimum):

27
C11H12N2OS
H -0.252 -1.551 -4.122
N -0.104 0.012 -2.665
C -1.448 -4.292 -1.367
H -1.487 -5.378 -1.300
C -0.115 -1.297 -3.085
H 0.656 1.593 2.791
C 0.073 -2.124 -2.009
O 0.197 3.804 0.612
H -0.350 4.649 3.109
C 0.383 0.897 0.884
C 0.512 -0.429 1.357
H -0.202 0.813 -3.259
C 0.558 4.070 2.953
N 0.489 1.913 1.854
H -2.243 -3.940 -2.018
C 0.170 1.161 -0.460
C 0.396 3.265 1.685
S 0.170 -3.867 -2.056
C 0.089 0.053 -1.304
H 0.686 -0.591 2.413
H 0.750 3.463 3.835
H -1.565 -3.867 -0.373
H 0.542 -2.518 0.878
H 1.378 4.770 2.812
H 0.077 2.174 -0.815
C 0.430 -1.509 0.505
C 0.210 -1.275 -0.857

Structure: CSc1c[nH]c2cc(NC(C)=O)ccc12

16
C5H7BrO3
O 1.162 0.454 -1.622
Br -1.132 1.033 3.786
O 0.694 -1.448 -0.527
O -0.986 -1.294 1.462
C -1.040 -0.002 1.156
H -0.432 1.625 -0.054
H 1.499 -1.068 -2.994
C 0.529 -0.243 -0.677
H 2.805 -0.799 -1.827
H -2.872 0.243 2.213
H -2.136 1.768 1.637
H -0.353 -1.704 0.830
C 2.052 -0.314 -2.442
C -1.947 0.779 2.035
C -0.351 0.569 0.141
H 2.508 0.400 -3.117

Structure: COC(=O)/C=C(\O)CBr

29
C9H16O4
O 0.888 -3.960 -2.830
C -0.961 2.281 0.952
H -1.156 -0.702 2.082
C 1.815 -3.067 -0.847
C -0.640 2.939 -0.386
H -2.602 2.225 2.368
C 0.638 -1.215 0.361
H -3.100 2.390 0.682
H -0.829 4.011 -0.331
O -0.262 -1.964 0.687
H 0.388 -3.718 -3.619
C 1.060 -2.829 -2.124
O -1.112 0.255 2.177
H 2.508 -1.027 -0.672
H -2.413 3.773 1.533
H 0.693 0.618 -0.638
H -1.625 0.398 0.181
H 1.259 -3.799 -0.262
H 1.299 0.695 1.009
H -1.275 2.532 -1.176
H 0.398 2.803 -0.683
C 1.979 -1.770 -0.078
C 0.499 0.284 0.384
H -0.230 2.611 1.697
C -0.858 0.763 0.876
H 2.777 -3.514 -1.095
C -2.352 2.691 1.419
O 0.649 -1.759 -2.496
H 2.564 -1.945 0.828

Structure: CC(C)[C@H](O)CC(=O)CCC(=O)O

18
C7H7N3O
C -0.249 -0.170 -0.001
C -3.519 -0.262 -1.395
H 1.917 -1.293 0.850
H 2.197 2.156 -0.035
O 3.226 0.167 0.919
C 1.246 1.677 -0.209
C 0.991 0.393 0.271
N -0.828 1.870 -1.183
H -0.424 -1.620 1.559
C -2.426 0.155 -1.102
N 1.900 -0.306 1.071
H 3.471 0.425 1.812
N 0.360 2.383 -0.907
H -1.650 -1.761 0.288
H -0.000 -2.300 -0.012
C -1.120 0.633 -0.747
C -0.606 -1.539 0.486
H -4.485 -0.609 -1.666

Structure: C#Cc1nncc(NO)c1C

24
C8H13NO2
H -2.742 1.138 1.708
H 2.132 -1.275 -1.437
C -3.009 2.630 0.132
H 4.077 -2.862 -1.093
C 3.055 -3.226 -1.167
H -1.332 0.926 -1.004
H -3.424 0.394 0.247
C -2.777 1.184 0.619
H 2.966 -4.087 -0.509
C 2.064 -2.142 -0.781
H -1.031 3.389 -0.702
H 2.874 -3.549 -2.190
H -1.107 3.180 1.060
C -0.246 0.622 0.782
N 0.501 -0.235 0.206
H -0.083 0.879 1.828
C -1.476 2.809 0.103
H -3.588 3.294 0.767
O 3.127 -2.107 1.374
H -3.424 2.644 -0.874
O 1.466 -0.703 1.131
C 2.287 -1.682 0.634
C -1.345 1.267 0.030
H 1.033 -2.485 -0.866

Structure: CCC(=O)O/N=C/C1CCC1

30
C10H16O4
H 1.062 -3.993 3.682
H -0.351 -4.179 2.613
H -2.154 3.932 -0.111
H 1.534 -1.661 -0.190
C 1.015 -2.649 2.040
C 0.051 -0.074 -1.930
H 0.900 -0.524 -2.452
H 1.859 0.038 1.550
H -0.734 0.076 -2.669
H -0.276 -2.818 3.721
O -1.301 2.636 -2.814
O -0.612 1.961 -0.779
C 0.661 -1.160 0.234
O 2.208 -2.568 1.895
H -0.687 -1.979 -1.219
H 0.207 0.619 1.317
H 0.877 1.896 -2.201
C 0.323 -3.469 3.087
H -1.313 -0.590 -0.338
C 0.506 1.273 -1.390
C -2.563 3.256 -0.859
H 2.452 0.705 -0.759
O 0.120 -2.006 1.268
C -0.421 -1.003 -0.814
C -1.446 2.602 -1.618
H -3.199 3.798 -1.549
H -3.140 2.496 -0.337
C 1.071 0.182 0.813
C 1.548 1.113 -0.299
H 1.805 2.090 0.108

Structure: CC(=O)O[C@@H]1CC[C@H](OC(C)=O)CC1